# Deprotonation enthalpies (computed, gas phase, 298.15 K, ±1.8 kJ/mol)

## CCCC=CCC(=O)O

ion formed: atom | deprotonation enthalpy (kJ/mol)
- CCCC=CCC(=O)[O-]: O | 1438
- CCCC=C[CH-]C(=O)O: C | 1480

## OCC1CS1

- [O-]CC1CS1: O | 1544